Geometry, calculated (gas phase, Å, at the energy minimum)

27
C10H9F6NO
F -1.110 2.444 -4.228
F -0.643 0.388 -4.652
C -1.380 1.187 -3.864
H 0.973 1.984 0.058
F -2.661 0.949 -4.166
H -0.997 -0.367 2.176
H -2.034 -1.054 0.145
F 0.238 -1.870 3.773
F 1.432 -0.109 4.073
C -1.092 0.947 -2.413
N 0.895 -1.976 1.075
C -0.098 1.678 -1.773
C -1.489 -0.290 -0.393
C 0.197 1.421 -0.441
C -0.493 0.433 0.263
H 0.762 -1.766 0.096
C 1.263 -1.173 3.293
H 1.680 -2.604 1.178
F 2.364 -1.938 3.412
H 0.437 2.448 -2.310
C 1.070 -0.770 1.824
H 2.966 -0.539 1.439
C -0.158 0.133 1.697
H 0.054 1.054 2.238
C -1.791 -0.038 -1.726
H -2.569 -0.598 -2.225
O 2.186 0.021 1.451
SMILES: N[C@@](O)(Cc1ccc(C(F)(F)F)cc1)C(F)(F)F

31
C12H16FNO
H 1.371 2.602 -3.872
C -1.402 0.312 2.245
H 2.461 2.189 -1.165
F -2.790 -1.997 4.647
C 1.703 1.765 -3.262
H -1.501 0.620 -1.600
H 2.714 1.487 -3.555
C -0.877 -2.210 3.301
H -3.118 0.319 3.560
H 0.751 1.243 0.894
H 1.599 -0.302 0.802
N -0.187 -1.421 -0.914
C 0.097 -0.026 -0.684
C -1.971 -1.476 3.715
C 0.786 0.524 -3.187
H -0.433 -1.588 -1.881
H 0.740 2.536 -1.453
H 2.022 -0.232 -1.569
H -1.611 1.286 1.827
C -0.284 -0.396 1.800
O -1.066 0.808 -0.766
C -0.036 -1.658 2.339
H -0.950 -1.731 -0.325
C 1.152 0.415 -1.686
C -2.253 -0.221 3.206
C 0.620 0.172 0.741
C 1.578 1.896 -1.728
H -0.691 -3.185 3.727
H -0.257 0.813 -3.328
H 1.012 -0.323 -3.832
H 0.824 -2.219 2.000
SMILES: N[C@@](O)(Cc1ccc(F)cc1)C1CCC1

26
C10H12FNO2
C 1.107 0.625 1.540
H -0.208 -1.942 -1.461
O 2.538 0.720 1.489
N 0.590 -1.289 2.851
C 1.758 1.242 0.395
H -1.485 -0.353 1.677
H 1.770 2.320 0.314
C -0.752 -0.377 -2.815
H 2.305 -1.311 0.791
H 1.836 0.680 -0.526
C -1.683 1.614 -1.802
C -1.553 1.019 -0.551
H -0.451 -0.901 -3.710
H 0.345 -2.271 2.856
C -1.021 -0.262 -0.409
C -1.275 0.900 -2.912
C -0.629 -0.952 -1.557
C -0.844 -0.862 0.958
H 0.645 1.255 2.291
H 1.520 -1.210 3.246
H -1.871 1.564 0.328
H -2.095 2.605 -1.921
C 0.588 -0.797 1.491
H -1.132 -1.915 0.953
F -1.395 1.463 -4.127
O 1.392 -1.565 0.611
SMILES: N[C@@](O)(Cc1ccc(F)cc1)[C@@H]1CO1